## Calculated enthalpies of isomers (gas phase, 298.15 K)

### C7H13NOS (±1.9 kJ/mol)

isomer: relative enthalpy (kJ/mol)
- CC(=O)N[C@H]1CCCCS1: 0.0
- O[C@H]1CCC[C@H]2NCS[C@@H]12: 51.0
- CC(=O)[C@H](N)[C@@H]1CCSC1: 60.1
- C1C[C@H]2CSC[C@H]2OCN1: 111.2
- C1C[C@H]2CNCS[C@@H]2CO1: 113.8
- C/N=C(/CSC)CC(C)=O: 115.4
- CN(C)[C@H]1CC[C@@H](S)C1=O: 119.7
- S[C@H]1CN(C2CC2)CCO1: 216.8

### C5H9NO3 (±0.8 kJ/mol)

- NC/C=C/C(=O)OCO: 0.0
- NC/C=C\C(=O)OCO: 8.7

### C8H12N2O (±0.9 kJ/mol)

- NC/C=C/C=C/C=C\C(N)=O: 0.0
- NC/C=C/C=C\C=C/C(N)=O: 9.4